Acidities (computed, isolated molecules, 298.15 K, from a machine-learned potential, ±0.6 kcal/mol)

NC(=O)Oc1nsnc1N(CCCc1cccc(N)c1)C(N)=O:

{"ion_formed": "[NH-]C(=O)Oc1nsnc1N(CCCc1cccc(N)c1)C(N)=O", "atom": "N", "deprotonation_enthalpy_kcal_per_mol": 337.2}
{"ion_formed": "[NH-]C(=O)N(CCCc1cccc(N)c1)c1nsnc1OC(N)=O", "atom": "N", "deprotonation_enthalpy_kcal_per_mol": 342.1}
{"ion_formed": "[NH-]c1cccc(CCCN(C(N)=O)c2nsnc2OC(N)=O)c1", "atom": "N", "deprotonation_enthalpy_kcal_per_mol": 343.6}

NC(=O)SC1CC1S:

{"ion_formed": "[NH-]C(=O)SC1CC1S", "atom": "N", "deprotonation_enthalpy_kcal_per_mol": 346.9}
{"ion_formed": "NC(=O)SC1CC1[S-]", "atom": "S", "deprotonation_enthalpy_kcal_per_mol": 347.1}